A distorted molecule, computed positions (Å) and forces (eV/Å, ±0.009). Atoms in the order of the SMILES, hydrogens last

# O=C(OCCCO)OCc1ccco1

Energy above the relaxed shape: 0.320 eV

atom,x (Å),y (Å),z (Å),Fx (eV/Å),Fy (eV/Å),Fz (eV/Å)
O1,-0.061,0.156,0.800,0.002,0.005,0.006
C2,0.437,-0.361,-0.175,0.002,0.020,0.001
O3,0.617,-1.657,-0.375,-0.002,-0.016,0.003
C4,0.154,-2.538,0.672,-0.012,-0.022,-0.006
C5,1.279,-2.913,1.613,0.004,0.016,-0.001
C6,1.835,-1.739,2.406,0.012,-0.010,0.022
O7,0.854,-1.109,3.203,-0.004,0.007,-0.019
O8,0.906,0.292,-1.234,-0.009,-0.018,-0.006
C9,0.721,1.725,-1.185,0.087,0.002,-0.070
C10,-0.645,2.126,-1.578,-1.154,0.198,1.537
C11,-1.784,2.380,-0.790,1.121,0.192,-7.670
C12,-2.785,2.700,-1.839,0.447,-0.201,1.343
C13,-2.184,2.606,-3.051,-0.081,-0.009,0.434
O14,-0.880,2.257,-2.917,-0.019,-0.019,0.609
H15,-0.216,-3.412,0.144,-0.002,0.003,0.001
H16,-0.667,-2.062,1.201,0.008,0.001,-0.003
H17,0.886,-3.655,2.311,-0.001,0.001,-0.007
H18,2.084,-3.381,1.043,-0.004,0.001,0.008
H19,2.607,-2.100,3.083,-0.010,0.003,-0.006
H20,2.310,-1.020,1.731,0.000,0.010,-0.004
H21,0.342,-0.542,2.615,0.010,-0.015,0.011
H22,1.449,2.110,-1.891,0.040,-0.001,-0.004
H23,0.942,2.077,-0.181,-0.009,0.000,-0.013
H24,-1.872,2.339,0.195,-0.340,-0.174,3.904
H25,-3.811,2.962,-1.656,-0.057,0.019,-0.101
H26,-2.529,2.753,-4.057,-0.029,0.007,0.032

Bond to hydrogen, length, relaxed length, force on H away from its neighbour:
C4–H15 1.086 1.086 -0.002
C4–H16 1.086 1.086 -0.007
C5–H17 1.092 1.092 -0.005
C5–H18 1.092 1.092 -0.008
C6–H19 1.088 1.088 -0.012
C6–H20 1.095 1.095 0.009
O7–H21 0.964 0.964 -0.021
C9–H22 1.085 1.085 0.029
C9–H23 1.087 1.087 -0.014
C11–H24 0.990 1.076 3.923
C12–H25 1.075 1.075 0.042
C13–H26 1.074 1.074 -0.020